Electron affinities of radicals, computed (gas phase, 298.15 K, ±0.6 kcal/mol)

| radical | anion | electron affinity (kcal/mol) |
| --- | --- | --- |
| C=CC1C[N]CN1 | C=CC1C[N-]CN1 | 22.3 |
| C=CC1CNC[N]1 | C=CC1CNC[N-]1 | 24.4 |
| NC[C](N)C(=O)OCS | NC[C-](N)C(=O)OCS | 30.9 |
| CP(C)c1ccc(N[O])cc1 | CP(C)c1ccc(N[O-])cc1 | 31.6 |
| [NH]CC(N)C(=O)OCS | [NH-]CC(N)C(=O)OCS | 32.9 |
| [NH]C(CN)C(=O)OCS | [NH-]C(CN)C(=O)OCS | 37.4 |
| CP(C)c1ccc([N]O)cc1 | CP(C)c1ccc([N-]O)cc1 | 38.7 |
| NC(=O)c1cccc(C(=O)O[CH]C(=O)O)c1 | NC(=O)c1cccc(C(=O)O[CH-]C(=O)O)c1 | 50.5 |
| NCC(N)C(=O)OC[S] | NCC(N)C(=O)OC[S-] | 58.8 |
| NC(=O)C1CC[C](c2ccncc2)C1=O | NC(=O)C1CC[C-](c2ccncc2)C1=O | 66.0 |
| NC(=O)[C]1CCC(c2ccncc2)C1=O | NC(=O)[C-]1CCC(c2ccncc2)C1=O | 67.9 |
| [O]CNc1nnc(SC(F)F)cc1C(F)(F)F | [O-]CNc1nnc(SC(F)F)cc1C(F)(F)F | 69.5 |
| O=c1cc([S])oc2ccccc12 | O=c1cc([S-])oc2ccccc12 | 76.5 |
| [NH]C(=O)c1cccc(C(=O)OCC(=O)O)c1 | [NH-]C(=O)c1cccc(C(=O)OCC(=O)O)c1 | 78.8 |
| OC[N]c1nnc(SC(F)F)cc1C(F)(F)F | OC[N-]c1nnc(SC(F)F)cc1C(F)(F)F | 79.1 |
| [NH]C(=O)C1CCC(c2ccncc2)C1=O | [NH-]C(=O)C1CCC(c2ccncc2)C1=O | 79.5 |
| C=CC([N]C(=O)c1ccccc1)C(F)(F)F | C=CC([N-]C(=O)c1ccccc1)C(F)(F)F | 80.7 |
| NC(=O)c1cccc(C(=O)OCC([O])=O)c1 | NC(=O)c1cccc(C(=O)OCC(=O)[O-])c1 | 99.1 |